# Calculated geometry (isolated molecules, Å, at the energy minimum)

28
C14H10N2O2
H 0.6201 -0.9034 2.8188
C 1.8976 1.6768 -0.7380
C 0.5374 1.9200 -0.3025
H 2.1558 -1.0476 0.8841
O 0.8213 0.2545 -3.2460
C 1.5086 -1.4779 -1.7263
H -2.6737 -1.9167 0.2750
C -0.7093 1.6474 -0.7899
H 2.6470 2.2945 -0.2498
C 0.2427 -1.1542 1.8381
H -1.1370 -2.0390 -1.6612
O 0.4389 2.5880 0.8875
N -2.7459 -1.1568 3.6685
H -2.7036 2.1337 0.1222
N 2.3108 0.8241 -1.5927
C 0.6100 -1.5432 -0.5195
C -1.6299 2.1629 0.1656
C 1.4694 -0.0574 -2.2745
C -0.8799 2.7143 1.1554
C -2.0186 -1.2669 2.7736
C -0.7519 -1.7999 -0.6791
H 2.5324 -1.7342 -1.4598
C 1.0996 -1.2391 0.7505
H -1.1283 3.2108 2.0750
H -0.9282 1.1625 -1.7240
C -1.1218 -1.3872 1.6609
H 1.1545 -2.1396 -2.5131
C -1.6179 -1.7263 0.4011

Structure: N#Cc1ccc(CC(=O)/N=C\c2ccco2)cc1

21
C9H12
H 0.2579 -1.4506 -2.1141
C -1.6670 0.7378 -0.4035
H -0.3146 -0.7460 1.6637
C 0.9428 1.4191 0.8247
H -1.4949 -1.4295 -1.9278
H 2.9486 1.7765 0.2874
C 2.0897 2.0963 0.8636
H 0.0957 1.7615 1.4102
C -2.6953 1.1065 0.1083
H -1.3523 -2.2879 0.2948
C -0.4252 0.2525 -1.0076
C -0.5542 -1.2204 -1.4234
H -3.6029 1.4404 0.5459
H 0.1755 -2.9276 -0.2769
H 1.2322 -1.5003 1.3144
C -0.3821 -2.0078 -0.1110
C 0.7256 0.1821 0.0213
H -0.1653 0.8983 -1.8466
C 0.3519 -1.0527 0.8572
H 1.6339 -0.0328 -0.5487
H 2.1999 2.9847 1.4682

Structure: C#C[C@@H]1CCC[C@@H]1C=C

21
C9H12
H -2.5092 -2.4657 1.6783
C -0.2462 0.9127 -0.2286
C 1.4191 -0.4708 0.7816
H -1.1052 -0.5296 2.1035
H 2.9250 0.1502 -0.6865
H -0.3686 1.5163 0.6771
C 1.0783 1.2862 -0.9074
C -2.3794 1.2189 -1.7924
H 1.9092 -1.4422 0.7657
C -1.7903 -2.1307 0.9449
C -1.0144 -1.0710 1.1656
H -0.0050 -1.1636 -0.6962
C -1.4188 1.0913 -1.0743
H -1.7251 -2.6867 0.0189
H -3.2285 1.3362 -2.4182
H 1.3587 -0.1593 1.8264
H 2.6614 1.3118 0.5947
H 1.2118 2.3630 -0.9848
C 2.1595 0.5964 -0.0546
H 1.0697 0.8824 -1.9199
C -0.0019 -0.5457 0.2063

Structure: C#C[C@@H]1CCC[C@H]1C=C

26
C11H13NO
C 0.5010 0.2663 1.6353
H -1.6103 2.5897 0.3772
H -0.0977 4.0761 1.6347
C -1.4670 -0.1164 0.1094
O 0.2464 -2.6281 -0.4701
H -1.4643 0.9599 -1.8008
H -1.6368 -1.9459 -1.7019
C 1.3529 1.1028 2.3498
H 1.8026 3.1281 2.9059
H 2.1749 0.6801 2.9107
H -1.3247 -1.1477 0.4274
C 0.0760 3.0091 1.6332
N -1.4611 -1.1269 -2.2809
H 1.9160 -3.5334 -1.4260
H 0.3854 -3.4107 -2.4421
H 0.6619 -0.8047 1.6406
C 0.9892 -3.0168 -1.6344
C -0.5709 0.7895 0.9132
H -2.5131 0.1420 0.2872
H 0.4011 -0.2291 -2.8730
C -0.0749 -0.7100 -2.0265
C 1.1439 2.4770 2.3489
H 1.6894 -1.1167 -0.7976
C -0.7747 2.1699 0.9234
C -1.1915 0.0030 -1.3718
C 0.8461 -1.6073 -1.2718

Structure: c1ccc(C[C@@H]2N[C@@H]2[C@@H]2CO2)cc1

26
C11H13NO
H 2.9364 1.4744 1.4129
H -0.6237 1.5681 1.8122
N 1.9664 1.7758 1.4155
H -3.4436 0.0392 -1.6546
H 1.6390 -0.3279 0.9561
C 2.2208 0.0797 -1.8449
C -2.8105 -0.4430 -0.9229
C -2.0058 -2.4376 0.1503
H -0.1559 0.1235 2.6990
C 1.4370 1.6316 0.0455
C -1.1906 -1.6643 0.9695
O 3.2359 0.1923 -0.8396
C 2.3728 1.3076 -1.0658
H -0.5632 -2.1435 1.7109
H 0.6784 2.3653 -0.2028
H -2.0097 -3.5135 0.2561
H 2.8681 2.1522 -1.5329
H -1.9932 1.4041 -0.1978
C -0.2421 0.5531 1.6992
H -3.4569 -2.4266 -1.4335
H 2.5937 0.0361 -2.8595
C -2.8187 -1.8280 -0.7993
C 1.1244 0.6199 1.0674
H 1.4072 -0.5903 -1.5948
C -1.1741 -0.2741 0.8554
C -1.9922 0.3256 -0.1017

Structure: c1ccc(C[C@@H]2N[C@H]2[C@@H]2CO2)cc1

31
C12H14O4S
H -1.8028 -1.3357 2.9775
H 0.8076 -0.3795 0.1280
H 3.0781 -0.5685 1.5631
H -2.3691 0.4090 -2.2038
C -1.5556 -1.7046 -0.8524
C -2.1258 0.7259 -1.1881
H -2.3095 0.5867 1.5203
C -1.9225 -0.4742 -0.3056
C -2.0197 -0.3595 1.0826
H -1.1194 -3.5007 1.9881
C -1.7294 -1.4428 1.9046
O 3.1120 2.1332 -0.6753
H -2.9549 1.3335 -0.8242
H 1.0634 1.5564 -2.1877
H -0.9810 -3.7356 -0.4734
S 2.8098 0.7723 -0.3427
H -1.0848 2.4453 -1.9501
H -1.4950 -1.8136 -1.9280
C 0.3822 1.6514 0.6607
H 2.9252 1.1760 1.9659
H 0.2458 -0.0138 -2.1891
C 3.3643 0.4449 1.2947
O -0.6546 2.2242 0.0218
C -0.8902 1.6211 -1.2679
O 3.2549 -0.2867 -1.2008
C 1.0296 0.6189 -0.2515
O 0.6919 1.9358 1.7809
C -1.2659 -2.7904 -0.0333
C -1.3450 -2.6589 1.3491
C 0.4129 0.8941 -1.6178
H 4.4475 0.5361 1.2545

Structure: CS(=O)(=O)[C@@H]1C[C@@H](Cc2ccccc2)OC1=O